Isomers, computed (isolated molecules, 298.15 K)

**C10H18OS (±0.9 kJ/mol)**

| isomer | enthalpy above the lowest of these (kJ/mol) |
| --- | --- |
| CO[C@@H]1CC[C@H]2SCCC[C@@H]2C1 | 0 |
| CO[C@@H]1CC[C@@H]2SCCC[C@H]2C1 | 23 |
| CO[C@@H]1CC[C@H]2SCCC[C@H]2C1 | 31 |
| CO[C@@H]1CC[C@@H]2SCCC[C@@H]2C1 | 32 |

**C9H14O3S (±2 kJ/mol)**

| isomer | enthalpy above the lowest of these (kJ/mol) |
| --- | --- |
| COC(=O)[C@@H]1CS[C@H]2CCO[C@H]2C1 | 0 |
| CC(C)(CS(C)(=O)=O)c1ccco1 | 64 |
| C1C[C@@H]2OCO[C@H]3CCS[C@@]23CO1 | 68 |
| CCOCOc1ccsc1CCO | 100 |

**C13H10F2N2 (±3 kJ/mol)**

| isomer | enthalpy above the lowest of these (kJ/mol) |
| --- | --- |
| FC(F)(/N=C/c1ccncc1)c1ccccc1 | 0 |
| FC(F)c1ccccc1/N=N/c1ccccc1 | 82 |